Proton affinities, computed (isolated molecules, 298.15 K, ±0.02 eV)

**CC(=O)Nc1ccc(-c2ccccc2)[nH]1**

ion formed	atom	proton affinity (eV)
CC(=[OH+])Nc1ccc(-c2ccccc2)[nH]1	O	9.140

**CC(=O)Nc1ccc(C#N)[nH]1**

ion formed	atom	proton affinity (eV)
CC(=O)Nc1ccc(C#[NH+])[nH]1	N	8.951
CC(=[OH+])Nc1ccc(C#N)[nH]1	O	8.650

**CC(=O)Nc1ccc(C)[nH]1**

ion formed	atom	proton affinity (eV)
CC(=[OH+])Nc1ccc(C)[nH]1	O	9.172

**CC(=O)Nc1ccc(CN)[nH]1**

ion formed	atom	proton affinity (eV)
CC(=O)Nc1ccc(C[NH3+])[nH]1	N	9.735
CC(=[OH+])Nc1ccc(CN)[nH]1	O	9.308